Conformers, computed (isolated molecules, atoms numbered as in the SMILES, hydrogens last, from a machine-learned potential, ±0.4 kJ/mol)

COC(=O)c1csc(C(C)C)n1

conformer,shape,relative energy (kJ/mol)
1,C1-O2-C3-O4 0°; O2-C3-C5-C6 179°; S7-C8-C9-C10 119°,0.0
2,C1-O2-C3-O4 0°; O2-C3-C5-C6 -180°; S7-C8-C9-C10 62°,1.2
3,C1-O2-C3-O4 0°; O2-C3-C5-C6 0°; S7-C8-C9-C10 119°,2.3
4,C1-O2-C3-O4 0°; O2-C3-C5-C6 -1°; S7-C8-C9-C10 55°,3.6

CP(C)[C@@]1([C@@H](O)[C@@H]2CCCN2)Cc2oncc2[C@H]2CCCC[C@H]21

conformer,shape,relative energy (kJ/mol)
1,C1-P2-C4-C5 -66°; P2-C4-C5-O6 32°; C4-C5-O6-H31 173°; C4-C5-C7-C8 -73°; C17 on C18 axial; C4 on C23 equatorial; hydrogen bond O6-H···N11 2.09 Å,0.0
2,C1-P2-C4-C5 -155°; P2-C4-C5-O6 -171°; C4-C5-O6-H31 172°; C4-C5-C7-C8 -64°; C17 on C18 axial; C4 on C23 equatorial; hydrogen bond O6-H···N11 2.13 Å,8.5
3,C1-P2-C4-C5 -165°; P2-C4-C5-O6 70°; C4-C5-O6-H31 170°; C4-C5-C7-C8 -66°; C17 on C18 axial; C4 on C23 equatorial; hydrogen bond O6-H···N11 2.04 Å,17.7
4,C1-P2-C4-C5 90°; P2-C4-C5-O6 69°; C4-C5-O6-H31 -59°; C4-C5-C7-C8 -162°; C17 on C18 axial; C4 on C23 equatorial,28.0
5,C1-P2-C4-C5 -173°; P2-C4-C5-O6 -85°; C4-C5-O6-H31 90°; C4-C5-C7-C8 39°; hydrogen bond O6-H···N11 2.03 Å,36.2